Computed reaction thermochemistry (isolated molecules, 298.15 K, machine-learned potential, ±2 kJ/mol)

| reaction | type | heat of reaction (kJ/mol) |
| --- | --- | --- |
| CC(=C=O)CC#N + O -> CC(=C=O)CC(N)=O | addition of water to the C≡N bond | -81 |
| CC(=C=O)CC#N + C -> CC + N#CCC=C=O | exchange of groups with methane | 17 |
| CC(=C=O)CC#N + ClCl -> N#CCC(=C=O)CCl + Cl | chlorination of a saturated carbon | -116 |
| CC(=C=O)CC#N + ClCl -> CC(=C=O)C(Cl)C#N + Cl | chlorination of a saturated carbon | -101 |
| CC(=C=O)CC(=O)O -> CC(C)=C=O + O=C=O | loss of carbon dioxide | -33 |
| CC(=C=O)CC(=O)O + ClCl -> CC(=C=O)C(Cl)C(=O)O + Cl | chlorination of a saturated carbon | -105 |
| CC(=C=O)CC(=O)O + C -> CC=C=O + CCC(=O)O | exchange of groups with methane | 7 |
| CC(=C=O)CC(=O)O + C -> CCC(C)=C=O + O=CO | exchange of groups with methane | 35 |